**Electron affinities of radicals (computed, gas phase, 298.15 K, ±0.03 eV)**

radical: anion | electron affinity (eV)
N#Cc1ccc(C(CCF)=N[O])cc1: N#Cc1ccc(C(CCF)=N[O-])cc1 | 2.669